## Bonds broken and formed (computed, isolated molecules, 298.15 K, bond dissociation enthalpies in kJ/mol, ±1.9 kJ/mol)

CC(C)(C)O (tert-butanol) + O (water) -> CC(C)(O)O + C (methane): ΔH -2.1 kJ/mol
  broken: C-C in CC(C)(C)O (tert-butanol) 360.6, O-H in O (water) 496.4
  formed: C-O in CC(C)(O)O 421.1, C-H in C (methane) 438.0

CC(C)(C)S + N (ammonia) -> CC(C)(S)CN + [H][H] (hydrogen): ΔH 75.9 kJ/mol
  broken: C-H in CC(C)(C)S 421.2, N-H in N (ammonia) 448.6
  formed: C-N in CC(C)(S)CN 358.5, H-H in [H][H] (hydrogen) 435.4

CC(C)(C=O)CBr + [H][H] (hydrogen) -> CC(C=O)CBr + C (methane): ΔH -41.8 kJ/mol
  broken: C-C in CC(C)(C=O)CBr 320.8, H-H in [H][H] (hydrogen) 435.4
  formed: C-H in CC(C=O)CBr 360.0, C-H in C (methane) 438.0

CC(C)(C=O)CC#N + ClCl (chlorine) -> Cl (hydrogen chloride) + CC(C)(C=O)C(Cl)C#N: ΔH -93.7 kJ/mol
  broken: H-C in CC(C)(C=O)CC#N 394.3, Cl-Cl in ClCl (chlorine) 242.0
  formed: H-Cl in Cl (hydrogen chloride) 431.1, C-Cl in CC(C)(C=O)C(Cl)C#N 298.9

CC(C)(C=O)CCl + [H][H] (hydrogen) -> C (methane) + CC(C=O)CCl: ΔH -41.6 kJ/mol
  broken: C-C in CC(C)(C=O)CCl 327.1, H-H in [H][H] (hydrogen) 435.4
  formed: C-H in C (methane) 438.0, C-H in CC(C=O)CCl 366.1

CC(C)(C=O)CF + C (methane) -> CF (fluoromethane) + CC(C)(C)C=O: ΔH 20.8 kJ/mol
  broken: F-C in CC(C)(C=O)CF 469.3, C-H in C (methane) 438.0
  formed: F-C in CF (fluoromethane) 461.5, C-H in CC(C)(C)C=O 425.0

CC(C)(C=O)CO + O (water) -> O=CO (formic acid) + CC(C)CO: ΔH -18.5 kJ/mol
  broken: C-C in CC(C)(C=O)CO 348.2, O-H in O (water) 496.4
  formed: C-O in O=CO (formic acid) 456.8, C-H in CC(C)CO 406.3

CC(C)(C=O)C[N+](=O)[O-] + [H][H] (hydrogen) -> C[N+](=O)[O-] (nitromethane) + CC(C)C=O: ΔH -27.9 kJ/mol
  broken: C-C in CC(C)(C=O)C[N+](=O)[O-] 318.1, H-H in [H][H] (hydrogen) 435.4
  formed: C-H in C[N+](=O)[O-] (nitromethane) 422.7, C-H in CC(C)C=O 358.7